Calculated conformers (gas phase, atoms numbered as in the SMILES, hydrogens last, ±0.1 kcal/mol)

OC[C@@H](F)COC(F)(F)F:

conformer: shape | energy above the lowest (kcal/mol)
1: H11-O1-C2-C3 64°; O1-C2-C3-F4 -60°; C2-C3-C5-O6 70°; C3-C5-O6-C7 -179°; C5-O6-C7-F8 -60° | 0.00
2: H11-O1-C2-C3 66°; O1-C2-C3-F4 -66°; C2-C3-C5-O6 170°; C3-C5-O6-C7 175°; C5-O6-C7-F8 -62° | 0.18
3: H11-O1-C2-C3 64°; O1-C2-C3-F4 -59°; C2-C3-C5-O6 66°; C3-C5-O6-C7 104°; C5-O6-C7-F8 -57° | 0.41
4: H11-O1-C2-C3 -57°; O1-C2-C3-F4 59°; C2-C3-C5-O6 171°; C3-C5-O6-C7 177°; C5-O6-C7-F8 60° | 0.75
5: H11-O1-C2-C3 174°; O1-C2-C3-F4 176°; C2-C3-C5-O6 -53°; C3-C5-O6-C7 -177°; C5-O6-C7-F8 -179° | 1.04

OC[C@@H](F)Cc1ccc(C(F)(F)F)cc1:

1: H16-O1-C2-C3 62°; O1-C2-C3-F4 -65°; C2-C3-C5-C6 65°; C3-C5-C6-C7 85°; C8-C9-C10-F11 152° | 0.00
2: H16-O1-C2-C3 -57°; O1-C2-C3-F4 61°; C2-C3-C5-C6 68°; C3-C5-C6-C7 74°; C8-C9-C10-F11 90° | 0.93
3: H16-O1-C2-C3 -57°; O1-C2-C3-F4 61°; C2-C3-C5-C6 68°; C3-C5-C6-C7 -105°; C8-C9-C10-F11 81° | 0.95
4: H16-O1-C2-C3 -56°; O1-C2-C3-F4 60°; C2-C3-C5-C6 178°; C3-C5-C6-C7 -97°; C8-C9-C10-F11 79° | 1.01
5: H16-O1-C2-C3 -59°; O1-C2-C3-F4 62°; C2-C3-C5-C6 -52°; C3-C5-C6-C7 105°; C8-C9-C10-F11 -142° | 1.12

OC[C@@H](O)CC(F)F:

1: H9-O1-C2-C3 -169°; O1-C2-C3-O4 58°; C2-C3-O4-H13 -49°; C2-C3-C5-C6 177°; C3-C5-C6-F7 178° | 0.00
2: H9-O1-C2-C3 78°; O1-C2-C3-O4 54°; C2-C3-O4-H13 -43°; C2-C3-C5-C6 178°; C3-C5-C6-F7 178°; hydrogen bond O4-H···O1 2.25 Å | 0.17
3: H9-O1-C2-C3 56°; O1-C2-C3-O4 -62°; C2-C3-O4-H13 173°; C2-C3-C5-C6 169°; C3-C5-C6-F7 -61° | 0.38
4: H9-O1-C2-C3 168°; O1-C2-C3-O4 -60°; C2-C3-O4-H13 46°; C2-C3-C5-C6 176°; C3-C5-C6-F7 176°; hydrogen bond O4-H···O1 2.26 Å | 0.62
5: H9-O1-C2-C3 -49°; O1-C2-C3-O4 57°; C2-C3-O4-H13 -176°; C2-C3-C5-C6 166°; C3-C5-C6-F7 54°; hydrogen bond O1-H···O4 2.24 Å | 0.69